Computed reaction energies (gas phase, 298.15 K, from a machine-learned potential, ±3 kJ/mol):

| reaction | heat of reaction (kJ/mol) | ΔG (kJ/mol) |
| --- | --- | --- |
| CC + O=CNN1CC(c2ccccc2)CC1=O = CC(=O)NN1CC(c2ccccc2)CC1=O + C | -41.5 | -39.7 |
| CC + O=CNN1CCCC1=O = CC(=O)NN1CCCC1=O + C | -41.1 | -39.8 |
| CC(=O)OC1CC(=O)N(Br)C1Cl + Cl = CC(=O)OC1CC(=O)N(Br)C1 + ClCl | 129.6 | 126.2 |